Conformers, calculated (gas phase, atoms numbered as in the SMILES, hydrogens last, ±0.4 kJ/mol)

**CN(C)[C@H]1C[C@@H]2CC[C@]2(NC[C@@H]2CC[C@H]3CCOCC[C@@H]32)C1**

| conformer | shape | ΔE (kJ/mol) |
| --- | --- | --- |
| 1 | C1-N2-C4-C5 -178°; C8-C9-N10-C11 162°; C9-N10-C11-C12 -166°; N10-C11-C12-C13 -163° | 0.0 |
| 2 | C1-N2-C4-C5 -177°; C8-C9-N10-C11 -77°; C9-N10-C11-C12 177°; N10-C11-C12-C13 62° | 0.0 |
| 3 | C1-N2-C4-C5 -178°; C8-C9-N10-C11 163°; C9-N10-C11-C12 -164°; N10-C11-C12-C13 -58° | 0.8 |
| 4 | C1-N2-C4-C5 61°; C8-C9-N10-C11 39°; C9-N10-C11-C12 169°; N10-C11-C12-C13 -65° | 3.5 |
| 5 | C1-N2-C4-C5 -177°; C8-C9-N10-C11 41°; C9-N10-C11-C12 161°; N10-C11-C12-C13 -169° | 8.1 |

**C=C(C)c1ccc(C(C)=O)[nH]1**

| conformer | shape | ΔE (kJ/mol) |
| --- | --- | --- |
| 1 | C1-C2-C4-C5 -179°; C6-C7-C8-C9 2° | 0.0 |
| 2 | C1-C2-C4-C5 0°; C6-C7-C8-C9 0° | 2.7 |
| 3 | C1-C2-C4-C5 0°; C6-C7-C8-C9 -180° | 21.3 |

**C=Cn1c(F)nnc1NNP(C)C**

| conformer | shape | ΔE (kJ/mol) |
| --- | --- | --- |
| 1 | C1-C2-N3-C4 161°; N7-C8-N9-N10 8°; C8-N9-N10-P11 -102°; N9-N10-P11-C12 -62° | 0.0 |
| 2 | C1-C2-N3-C4 8°; N7-C8-N9-N10 -114°; C8-N9-N10-P11 -163°; N9-N10-P11-C12 61° | 3.5 |
| 3 | C1-C2-N3-C4 17°; N7-C8-N9-N10 -114°; C8-N9-N10-P11 -145°; N9-N10-P11-C12 -82° | 8.0 |
| 4 | C1-C2-N3-C4 13°; N7-C8-N9-N10 -115°; C8-N9-N10-P11 88°; N9-N10-P11-C12 166° | 11.0 |
| 5 | C1-C2-N3-C4 166°; N7-C8-N9-N10 110°; C8-N9-N10-P11 156°; N9-N10-P11-C12 82° | 11.2 |

**NCOC(=O)[C@H](N)S**

| conformer | shape | ΔE (kJ/mol) |
| --- | --- | --- |
| 1 | H9-N1-C2-O3 62°; N1-C2-O3-C4 179°; C2-O3-C4-O5 4°; O3-C4-C6-N7 -141°; C4-C6-N7-H14 -166° | 0.0 |
| 2 | H9-N1-C2-O3 62°; N1-C2-O3-C4 177°; C2-O3-C4-O5 5°; O3-C4-C6-N7 -144°; C4-C6-N7-H14 69° | 10.4 |
| 3 | H9-N1-C2-O3 62°; N1-C2-O3-C4 179°; C2-O3-C4-O5 2°; O3-C4-C6-N7 -168°; C4-C6-N7-H14 -36° | 10.5 |
| 4 | H9-N1-C2-O3 -62°; N1-C2-O3-C4 179°; C2-O3-C4-O5 0°; O3-C4-C6-N7 54°; C4-C6-N7-H14 179° | 12.6 |
| 5 | H9-N1-C2-O3 62°; N1-C2-O3-C4 176°; C2-O3-C4-O5 4°; O3-C4-C6-N7 -173°; C4-C6-N7-H14 29° | 13.9 |

**O=C[C@H](Br)CCOC(F)(F)F**

| conformer | shape | ΔE (kJ/mol) |
| --- | --- | --- |
| 1 | O1-C2-C3-Br4 124°; C2-C3-C5-C6 -178°; C3-C5-C6-O7 58°; C5-C6-O7-C8 -180°; C6-O7-C8-F9 179° | 0.0 |
| 2 | O1-C2-C3-Br4 118°; C2-C3-C5-C6 -70°; C3-C5-C6-O7 -60°; C5-C6-O7-C8 -178°; C6-O7-C8-F9 -179° | 1.8 |
| 3 | O1-C2-C3-Br4 -163°; C2-C3-C5-C6 70°; C3-C5-C6-O7 -56°; C5-C6-O7-C8 175°; C6-O7-C8-F9 -61° | 6.8 |
| 4 | O1-C2-C3-Br4 126°; C2-C3-C5-C6 -176°; C3-C5-C6-O7 177°; C5-C6-O7-C8 -179°; C6-O7-C8-F9 -59° | 7.1 |
| 5 | O1-C2-C3-Br4 132°; C2-C3-C5-C6 63°; C3-C5-C6-O7 177°; C5-C6-O7-C8 178°; C6-O7-C8-F9 178° | 7.9 |

**N#CCc1ccc(-c2cccs2)cc1**

| conformer | shape | ΔE (kJ/mol) |
| --- | --- | --- |
| 1 | C2-C3-C4-C5 -103°; C6-C7-C8-C9 153° | 0.0 |
| 2 | C2-C3-C4-C5 -101°; C6-C7-C8-C9 -152° | 0.2 |